Calculated positions (Å), relaxed molecules. Atoms in the order of the SMILES, hydrogens last

C#CC(=O)CC=C

Bonds of each atom but hydrogen, with their lengths:
C1: C2 1.208, H8 1.061
C2: C1 1.208, C3 1.459
C3: C2 1.459, O4 1.210, C5 1.512
O4: C3 1.210
C5: C3 1.512, C6 1.493, H9 1.092, H10 1.094
C6: C5 1.493, C7 1.331, H11 1.082
C7: C6 1.331, H12 1.079, H13 1.082

Double bonds: C3=O4, C6=C7
Triple bond: C1#C2

atom x y z
C1 -1.279 -2.700 -1.647
C2 -0.984 -1.564 -1.363
C3 -0.599 -0.207 -0.992
O4 -1.061 0.754 -1.563
C5 0.416 -0.112 0.125
C6 0.727 1.295 0.517
C7 0.671 1.737 1.771
H8 -1.552 -3.691 -1.911
H9 0.048 -0.693 0.973
H10 1.311 -0.632 -0.230
H11 1.010 1.968 -0.282
H12 0.916 2.759 2.017
H13 0.377 1.086 2.584

C=C[C@@H](C#CC)OC(=O)Cc1ccco1

Bonds of each atom but hydrogen, with their lengths:
C1: C2 1.329, H16 1.081, H17 1.081
C2: C1 1.329, C3 1.500, H18 1.083
C3: C2 1.500, C4 1.460, O7 1.452, H19 1.089
C4: C3 1.460, C5 1.206
C5: C4 1.206, C6 1.459
C6: C5 1.459, H20 1.088, H21 1.088, H22 1.088
O7: C3 1.452, C8 1.344
C8: O7 1.344, O9 1.203, C10 1.514
O9: C8 1.203
C10: C8 1.514, C11 1.485, H23 1.089, H24 1.087
C11: C10 1.485, C12 1.355, O15 1.363
C12: C11 1.355, C13 1.434, H25 1.075
C13: C12 1.434, C14 1.353, H26 1.074
C14: C13 1.353, O15 1.361, H27 1.074
O15: C11 1.363, C14 1.361

Double bonds: C1=C2, C8=O9
Triple bond: C4#C5
Aromatic bonds: C11:C12, C11:O15, C12:C13, C13:C14, C14:O15

C3 [C@@H]: H19, C4, O7 clockwise seen from C2

atom x y z
C1 1.669 -2.285 -1.472
C2 1.550 -1.060 -0.970
C3 1.369 -0.808 0.498
C4 2.291 0.202 1.008
C5 3.079 1.021 1.410
C6 4.026 2.012 1.909
O7 0.024 -0.309 0.724
C8 -0.913 -1.254 0.913
O9 -0.690 -2.434 0.990
C10 -2.286 -0.626 1.032
C11 -2.657 0.153 -0.176
C12 -2.895 1.467 -0.406
C13 -3.186 1.585 -1.805
C14 -3.099 0.333 -2.310
O15 -2.778 -0.558 -1.333
H16 1.789 -2.444 -2.534
H17 1.642 -3.155 -0.831
H18 1.559 -0.182 -1.604
H19 1.479 -1.741 1.049
H20 3.617 2.525 2.777
H21 4.958 1.535 2.204
H22 4.247 2.754 1.145
H23 -2.283 0.048 1.887
H24 -2.993 -1.431 1.214
H25 -2.860 2.254 0.326
H26 -3.428 2.477 -2.353
H27 -3.233 -0.079 -3.293

C[S@@](=O)C[C@H](C(=O)O)[C@@H]1CO1

Bonds of each atom but hydrogen, with their lengths:
C1: S2 1.789, H12 1.086, H13 1.088, H14 1.090
S2: C1 1.789, O3 1.499, C4 1.809
O3: S2 1.499
C4: S2 1.809, C5 1.532, H15 1.091, H16 1.090
C5: C4 1.532, C6 1.527, C9 1.510, H17 1.094
C6: C5 1.527, O7 1.202, O8 1.329
O7: C6 1.202
O8: C6 1.329, H18 0.985
C9: C5 1.510, C10 1.453, O11 1.430, H19 1.082
C10: C9 1.453, O11 1.438, H20 1.082, H21 1.083
O11: C9 1.430, C10 1.438

Double bonds: S2=O3, C6=O7

C5 [C@H]: H17, C6, C9 anticlockwise seen from C4

atom x y z
C1 1.524 -1.802 1.289
S2 2.211 -0.453 0.335
O3 2.357 -0.969 -1.065
C4 0.746 0.608 0.319
C5 -0.360 0.065 -0.592
C6 -0.315 0.723 -1.969
O7 -1.213 1.407 -2.383
O8 0.788 0.499 -2.676
C9 -1.737 0.225 0.006
C10 -2.092 1.305 0.911
O11 -1.840 -0.019 1.411
H12 2.264 -2.597 1.265
H13 0.590 -2.145 0.850
H14 1.368 -1.461 2.312
H15 0.404 0.668 1.353
H16 1.095 1.590 0.000
H17 -0.192 -1.004 -0.756
H18 1.404 -0.094 -2.187
H19 -2.531 -0.216 -0.582
H20 -3.123 1.626 0.972
H21 -1.351 2.045 1.186

CP(C)[C@@H](O)[C@@H](O)Cc1ccc([N+](=O)[O-])cc1

Bonds of each atom but hydrogen, with their lengths:
C1: P2 1.835, H18 1.089, H19 1.089, H20 1.089
P2: C1 1.835, C3 1.834, C4 1.875
C3: P2 1.834, H21 1.088, H22 1.090, H23 1.090
C4: P2 1.875, O5 1.417, C6 1.522, H24 1.094
O5: C4 1.417, H25 0.964
C6: C4 1.522, O7 1.426, C8 1.529, H26 1.095
O7: C6 1.426, H27 0.961
C8: C6 1.529, C9 1.502, H28 1.088, H29 1.091
C9: C8 1.502, C10 1.396, C17 1.398
C10: C9 1.396, C11 1.389, H30 1.081
C11: C10 1.389, C12 1.385, H31 1.078
C12: C11 1.385, N13 1.468, C16 1.387
N13: C12 1.468, O14 1.222, O15 1.221
O14: N13 1.222
O15: N13 1.221
C16: C12 1.387, C17 1.387, H32 1.078
C17: C9 1.398, C16 1.387, H33 1.081

Double bond: N13=O14
Aromatic bonds: C9:C10, C9:C17, C10:C11, C11:C12, C12:C16, C16:C17

C4 [C@@H]: H24, O5, C6 clockwise seen from P2
C6 [C@@H]: H26, O7, C8 clockwise seen from C4

atom x y z
C1 0.103 -2.725 3.893
P2 -0.499 -2.159 2.255
C3 -0.045 -3.634 1.264
C4 0.928 -1.002 1.880
O5 2.200 -1.627 1.872
C6 0.758 -0.187 0.606
O7 0.794 -1.126 -0.466
C8 -0.518 0.655 0.576
C9 -0.595 1.460 -0.690
C10 -1.287 0.970 -1.799
C11 -1.319 1.678 -2.994
C12 -0.645 2.886 -3.062
N13 -0.672 3.643 -4.320
O14 -0.046 4.692 -4.362
O15 -1.317 3.178 -5.247
C16 0.053 3.407 -1.982
C17 0.072 2.684 -0.799
H18 -0.023 -1.933 4.630
H19 -0.493 -3.579 4.213
H20 1.152 -3.014 3.847
H21 -0.190 -3.432 0.205
H22 0.985 -3.942 1.442
H23 -0.705 -4.451 1.556
H24 0.941 -0.303 2.721
H25 2.280 -2.062 1.016
H26 1.626 0.477 0.533
H27 0.855 -0.641 -1.293
H28 -1.379 -0.005 0.662
H29 -0.515 1.318 1.443
H30 -1.812 0.028 -1.722
H31 -1.854 1.315 -3.857
H32 0.559 4.354 -2.079
H33 0.609 3.076 0.054